**Calculated bond dissociation enthalpy by substituent (isolated molecules, 298.15 K, ±0.03 eV)**

| substituent | molecule | product | bond dissociation enthalpy (eV) |
| --- | --- | --- | --- |
| oxiranyl | c1ccc(-c2cccc(CC3CO3)c2)cc1 | [c]1ccc(CC2CO2)cc1-c1ccccc1 + [H] | 4.886 |
| carboxymethyl | O=C(O)CCc1cccc(-c2ccccc2)c1 | O=C(O)CCc1cc[c]c(-c2ccccc2)c1 + [H] | 4.887 |
| hydroxymethyl | OCCc1cccc(-c2ccccc2)c1 | OCCc1cc[c]c(-c2ccccc2)c1 + [H] | 4.891 |
| methyl | CCc1cccc(-c2ccccc2)c1 | CCc1cc[c]c(-c2ccccc2)c1 + [H] | 4.892 |
| H | Cc1cccc(-c2ccccc2)c1 | Cc1cc[c]c(-c2ccccc2)c1 + [H] | 4.893 |
| chloro | ClCc1cccc(-c2ccccc2)c1 | ClCc1cc[c]c(-c2ccccc2)c1 + [H] | 4.894 |
| fluoromethyl | FCCc1cccc(-c2ccccc2)c1 | FCCc1cc[c]c(-c2ccccc2)c1 + [H] | 4.896 |
| cyanomethyl | N#CCCc1cccc(-c2ccccc2)c1 | N#CCCc1cc[c]c(-c2ccccc2)c1 + [H] | 4.897 |

| substituent | molecule | product | bond dissociation enthalpy (eV) |
| --- | --- | --- | --- |
| carbamoyl | CS(=O)(=O)CCc1cccc(C(N)=O)c1 | CS(=O)(=O)[CH]Cc1cccc(C(N)=O)c1 + [H] | 4.324 |
| acetoxy | CC(=O)Oc1cccc(CCS(C)(=O)=O)c1 | CC(=O)Oc1cccc(C[CH]S(C)(=O)=O)c1 + [H] | 4.329 |
| methoxycarbonyl | COC(=O)c1cccc(CCS(C)(=O)=O)c1 | COC(=O)c1cccc(C[CH]S(C)(=O)=O)c1 + [H] | 4.337 |
| aminomethyl | CS(=O)(=O)CCc1cccc(CN)c1 | CS(=O)(=O)[CH]Cc1cccc(CN)c1 + [H] | 4.341 |
| dimethylamino | CN(C)c1cccc(CCS(C)(=O)=O)c1 | CN(C)c1cccc(C[CH]S(C)(=O)=O)c1 + [H] | 4.344 |
| methylthio | CSc1cccc(CCS(C)(=O)=O)c1 | CSc1cccc(C[CH]S(C)(=O)=O)c1 + [H] | 4.346 |
| cyclopropyl | CS(=O)(=O)CCc1cccc(C2CC2)c1 | CS(=O)(=O)[CH]Cc1cccc(C2CC2)c1 + [H] | 4.347 |
| phenyl | CS(=O)(=O)CCc1cccc(-c2ccccc2)c1 | CS(=O)(=O)[CH]Cc1cccc(-c2ccccc2)c1 + [H] | 4.348 |
| tert-butyl | CC(C)(C)c1cccc(CCS(C)(=O)=O)c1 | CC(C)(C)c1cccc(C[CH]S(C)(=O)=O)c1 + [H] | 4.348 |
| isopropyl | CC(C)c1cccc(CCS(C)(=O)=O)c1 | CC(C)c1cccc(C[CH]S(C)(=O)=O)c1 + [H] | 4.348 |
| vinyl | C=Cc1cccc(CCS(C)(=O)=O)c1 | C=Cc1cccc(C[CH]S(C)(=O)=O)c1 + [H] | 4.348 |
| amino | CS(=O)(=O)CCc1cccc(N)c1 | CS(=O)(=O)[CH]Cc1cccc(N)c1 + [H] | 4.348 |
| methoxy | COc1cccc(CCS(C)(=O)=O)c1 | COc1cccc(C[CH]S(C)(=O)=O)c1 + [H] | 4.349 |
| acetyl | CC(=O)c1cccc(CCS(C)(=O)=O)c1 | CC(=O)c1cccc(C[CH]S(C)(=O)=O)c1 + [H] | 4.350 |
| hydroxy | CS(=O)(=O)CCc1cccc(O)c1 | CS(=O)(=O)[CH]Cc1cccc(O)c1 + [H] | 4.351 |
| ethyl | CCc1cccc(CCS(C)(=O)=O)c1 | CCc1cccc(C[CH]S(C)(=O)=O)c1 + [H] | 4.351 |
| mercapto | CS(=O)(=O)CCc1cccc(S)c1 | CS(=O)(=O)[CH]Cc1cccc(S)c1 + [H] | 4.351 |
| acetamido | CC(=O)Nc1cccc(CCS(C)(=O)=O)c1 | CC(=O)Nc1cccc(C[CH]S(C)(=O)=O)c1 + [H] | 4.351 |
| methyl | Cc1cccc(CCS(C)(=O)=O)c1 | Cc1cccc(C[CH]S(C)(=O)=O)c1 + [H] | 4.352 |
| H | CS(=O)(=O)CCc1ccccc1 | CS(=O)(=O)[CH]Cc1ccccc1 + [H] | 4.353 |
| formyl | CS(=O)(=O)CCc1cccc(C=O)c1 | CS(=O)(=O)[CH]Cc1cccc(C=O)c1 + [H] | 4.356 |
| cyano | CS(=O)(=O)CCc1cccc(C#N)c1 | CS(=O)(=O)[CH]Cc1cccc(C#N)c1 + [H] | 4.356 |
| ethynyl | C#Cc1cccc(CCS(C)(=O)=O)c1 | C#Cc1cccc(C[CH]S(C)(=O)=O)c1 + [H] | 4.356 |
| hydroxymethyl | CS(=O)(=O)CCc1cccc(CO)c1 | CS(=O)(=O)[CH]Cc1cccc(CO)c1 + [H] | 4.356 |
| methylsulfonyl | CS(=O)(=O)CCc1cccc(S(C)(=O)=O)c1 | CS(=O)(=O)[CH]Cc1cccc(S(C)(=O)=O)c1 + [H] | 4.357 |
| chloro | CS(=O)(=O)CCc1cccc(Cl)c1 | CS(=O)(=O)[CH]Cc1cccc(Cl)c1 + [H] | 4.357 |
| bromo | CS(=O)(=O)CCc1cccc(Br)c1 | CS(=O)(=O)[CH]Cc1cccc(Br)c1 + [H] | 4.357 |
| carboxy | CS(=O)(=O)CCc1cccc(C(=O)O)c1 | CS(=O)(=O)[CH]Cc1cccc(C(=O)O)c1 + [H] | 4.357 |
| nitro | CS(=O)(=O)CCc1cccc([N+](=O)[O-])c1 | CS(=O)(=O)[CH]Cc1cccc([N+](=O)[O-])c1 + [H] | 4.358 |
| trifluoromethyl | CS(=O)(=O)CCc1cccc(C(F)(F)F)c1 | CS(=O)(=O)[CH]Cc1cccc(C(F)(F)F)c1 + [H] | 4.358 |
| fluoro | CS(=O)(=O)CCc1cccc(F)c1 | CS(=O)(=O)[CH]Cc1cccc(F)c1 + [H] | 4.361 |

| substituent | molecule | product | bond dissociation enthalpy (eV) |
| --- | --- | --- | --- |
| dimethylamino | C#CCOc1cccc(N(C)C)c1 | C#C[CH]Oc1cccc(N(C)C)c1 + [H] | 3.719 |
| amino | C#CCOc1cccc(N)c1 | C#C[CH]Oc1cccc(N)c1 + [H] | 3.729 |
| benzyl | C#CCOc1cccc(Cc2ccccc2)c1 | C#C[CH]Oc1cccc(Cc2ccccc2)c1 + [H] | 3.732 |
| aminomethyl | C#CCOc1cccc(CN)c1 | C#C[CH]Oc1cccc(CN)c1 + [H] | 3.734 |
| methyl | C#CCOc1cccc(C)c1 | C#C[CH]Oc1cccc(C)c1 + [H] | 3.734 |
| methoxy | C#CCOc1cccc(OC)c1 | C#C[CH]Oc1cccc(OC)c1 + [H] | 3.736 |
| H | C#CCOc1ccccc1 | C#C[CH]Oc1ccccc1 + [H] | 3.738 |
| ethyl | C#CCOc1cccc(CC)c1 | C#C[CH]Oc1cccc(CC)c1 + [H] | 3.738 |
| methylthio | C#CCOc1cccc(SC)c1 | C#C[CH]Oc1cccc(SC)c1 + [H] | 3.739 |
| cyclopropyl | C#CCOc1cccc(C2CC2)c1 | C#C[CH]Oc1cccc(C2CC2)c1 + [H] | 3.740 |
| tert-butyl | C#CCOc1cccc(C(C)(C)C)c1 | C#C[CH]Oc1cccc(C(C)(C)C)c1 + [H] | 3.740 |
| acetamido | C#CCOc1cccc(NC(C)=O)c1 | C#C[CH]Oc1cccc(NC(C)=O)c1 + [H] | 3.741 |
| hydroxy | C#CCOc1cccc(O)c1 | C#C[CH]Oc1cccc(O)c1 + [H] | 3.744 |
| isopropyl | C#CCOc1cccc(C(C)C)c1 | C#C[CH]Oc1cccc(C(C)C)c1 + [H] | 3.745 |
| acetoxy | C#CCOc1cccc(OC(C)=O)c1 | C#C[CH]Oc1cccc(OC(C)=O)c1 + [H] | 3.748 |
| hydroxymethyl | C#CCOc1cccc(CO)c1 | C#C[CH]Oc1cccc(CO)c1 + [H] | 3.748 |
| mercapto | C#CCOc1cccc(S)c1 | C#C[CH]Oc1cccc(S)c1 + [H] | 3.749 |
| phenyl | C#CCOc1cccc(-c2ccccc2)c1 | C#C[CH]Oc1cccc(-c2ccccc2)c1 + [H] | 3.752 |
| vinyl | C#CCOc1cccc(C=C)c1 | C#C[CH]Oc1cccc(C=C)c1 + [H] | 3.754 |
| ethynyl | C#CCOc1cccc(C#C)c1 | C#C[CH]Oc1cccc(C#C)c1 + [H] | 3.754 |
| methoxycarbonyl | C#CCOc1cccc(C(=O)OC)c1 | C#C[CH]Oc1cccc(C(=O)OC)c1 + [H] | 3.759 |
| fluoro | C#CCOc1cccc(F)c1 | C#C[CH]Oc1cccc(F)c1 + [H] | 3.759 |
| carbamoyl | C#CCOc1cccc(C(N)=O)c1 | C#C[CH]Oc1cccc(C(N)=O)c1 + [H] | 3.760 |
| acetyl | C#CCOc1cccc(C(C)=O)c1 | C#C[CH]Oc1cccc(C(C)=O)c1 + [H] | 3.762 |
| bromo | C#CCOc1cccc(Br)c1 | C#C[CH]Oc1cccc(Br)c1 + [H] | 3.763 |
| carboxy | C#CCOc1cccc(C(=O)O)c1 | C#C[CH]Oc1cccc(C(=O)O)c1 + [H] | 3.764 |
| chloro | C#CCOc1cccc(Cl)c1 | C#C[CH]Oc1cccc(Cl)c1 + [H] | 3.764 |
| formyl | C#CCOc1cccc(C=O)c1 | C#C[CH]Oc1cccc(C=O)c1 + [H] | 3.772 |
| trifluoromethyl | C#CCOc1cccc(C(F)(F)F)c1 | C#C[CH]Oc1cccc(C(F)(F)F)c1 + [H] | 3.777 |
| cyano | C#CCOc1cccc(C#N)c1 | C#C[CH]Oc1cccc(C#N)c1 + [H] | 3.784 |
| methylsulfonyl | C#CCOc1cccc(S(C)(=O)=O)c1 | C#C[CH]Oc1cccc(S(C)(=O)=O)c1 + [H] | 3.785 |
| nitro | C#CCOc1cccc([N+](=O)[O-])c1 | C#C[CH]Oc1cccc([N+](=O)[O-])c1 + [H] | 3.789 |